**Calculated geometry (gas phase, Å, at the energy minimum)**

N#CCC[C@@H](Cl)C1CC1, C7H10ClN

Rotational constants (GHz): 1.791, 0.913, 0.735

19
N#CCC[C@@H](Cl)C1CC1 C7H10ClN
C 0.364 0.153 -0.392
Cl 1.356 0.674 -1.808
C -1.203 -2.148 -1.538
H 2.514 -0.109 1.276
H 0.675 -0.873 -0.192
N -0.964 -3.230 -1.205
C 0.678 1.015 0.787
H -0.918 -0.518 -2.801
H 0.251 -0.638 2.208
H -2.541 -0.671 -2.135
C 1.899 0.719 1.599
H -1.680 -0.055 0.126
C -1.106 0.196 -0.768
H 2.440 1.552 2.019
H -1.370 1.212 -1.060
C 0.539 0.402 2.155
H 0.153 1.023 2.948
C -1.482 -0.759 -1.901
H 0.395 2.054 0.680

N#CCC[C@@H](Cl)c1cccs1, C8H8ClNS

Rotational constants (GHz): 0.973, 0.719, 0.512

19
N#CCC[C@@H](Cl)c1cccs1 C8H8ClNS
C 0.781 1.722 -0.287
C -0.562 -0.369 -0.704
C -0.576 1.117 -0.626
C -1.220 -1.231 0.129
H -1.351 -3.428 0.392
H 0.674 2.803 -0.209
C -0.049 -2.736 -1.182
H 1.537 0.081 0.908
C -0.927 -2.595 -0.147
N -0.311 1.504 3.003
H 0.333 -3.646 -1.612
C 1.355 1.151 1.012
C 0.444 1.347 2.142
H 1.480 1.512 -1.097
H -1.880 -0.894 0.914
H 2.305 1.631 1.244
S 0.422 -1.222 -1.831
H -1.312 1.409 0.122
Cl -1.142 1.845 -2.171

N#Cc1ccc([C@@H](Cl)CBr)cc1, C9H7BrClN

Rotational constants (GHz): 0.817, 0.342, 0.265

19
N#Cc1ccc([C@@H](Cl)CBr)cc1 C9H7BrClN
C 0.141 -0.416 -0.387
C -1.195 -0.312 -2.533
H 0.844 -0.942 -2.332
N 0.930 1.766 4.462
Br -0.757 1.552 -2.850
C 0.550 0.712 2.124
C 1.569 0.746 1.174
C -0.078 -0.983 -1.760
H -1.455 0.082 2.568
C -0.872 -0.452 0.572
Cl -0.513 -2.728 -1.657
H -1.813 -0.935 0.345
C 0.760 1.295 3.418
C 1.359 0.181 -0.076
H 2.145 0.211 -0.818
C -0.674 0.109 1.822
H -1.326 -0.771 -3.506
H -2.129 -0.328 -1.980
H 2.513 1.213 1.416

N#Cc1ccc([C@@H](Cl)CCc2ccccc2)cc1, C16H14ClN

Rotational constants (GHz): 0.758, 0.178, 0.159

32
N#Cc1ccc([C@@H](Cl)CCc2ccccc2)cc1 C16H14ClN
H -2.568 1.845 -4.321
C -2.809 0.813 -1.101
H -3.146 1.164 -0.133
C -1.965 -0.081 -3.588
C 2.017 0.914 0.628
H -1.093 0.115 1.208
H -1.453 -1.907 -2.580
C -1.865 -0.911 -2.476
C -2.488 1.200 -3.458
H 3.383 -0.952 3.719
H -0.856 -1.544 1.746
C 3.004 1.504 1.406
C 0.399 -0.920 0.125
H 3.400 2.476 1.151
H -3.022 -1.302 0.608
H 1.633 -1.994 2.318
H -1.984 -2.383 -0.307
C -2.912 1.646 -2.209
C -2.284 -0.475 -1.220
C -0.934 -0.910 0.861
H 1.639 1.435 -0.242
H -3.327 2.638 -2.101
C 4.519 1.425 3.329
Cl 0.807 -2.602 -0.380
H 0.311 -0.364 -0.806
C -2.119 -1.346 -0.003
H -1.637 -0.436 -4.555
C 2.993 -0.434 2.855
C 1.511 -0.342 0.953
C 2.007 -1.010 2.072
C 3.494 0.828 2.522
N 5.345 1.909 3.980

N#Cc1ccc([C@@H](Cl)COC(F)(F)F)cc1, C10H7ClF3NO

Rotational constants (GHz): 0.610, 0.273, 0.211

23
N#Cc1ccc([C@@H](Cl)COC(F)(F)F)cc1 C10H7ClF3NO
Cl 2.045 -0.699 -2.458
C 1.268 0.344 4.028
H 1.270 -1.843 2.505
C 0.993 1.483 1.879
H -0.612 -1.525 -1.698
F -3.198 -0.490 -2.929
C 0.868 1.432 0.497
H 0.722 1.191 -2.058
F -3.740 0.558 -1.124
C 0.885 0.212 -0.169
C -2.863 -0.271 -1.653
C 1.155 -0.931 1.938
C 0.704 0.180 -1.660
N 1.373 0.381 5.181
H -0.657 -0.526 -3.174
C 1.136 0.299 2.600
H 0.753 2.349 -0.064
C -0.577 -0.509 -2.089
O -1.643 0.272 -1.533
H 0.981 2.430 2.399
H 1.065 -1.920 0.045
C 1.031 -0.969 0.559
F -2.959 -1.447 -1.024

N#Cc1ccc(C[C@@H](Cl)C(F)(F)F)cc1, C10H7ClF3N

Rotational constants (GHz): 1.462, 0.227, 0.215

22
N#Cc1ccc(C[C@@H](Cl)C(F)(F)F)cc1 C10H7ClF3N
C -2.004 -0.424 -2.118
F 1.875 1.707 3.072
H 0.104 0.049 2.269
C -2.166 0.569 -1.149
F 1.995 -0.213 4.036
H 2.206 0.291 0.071
C -1.104 0.890 -0.318
C 2.100 0.402 2.863
C -0.783 -1.085 -2.247
C 0.121 0.233 -0.434
N -3.980 -1.029 -3.684
C 1.094 -0.122 1.851
C -3.097 -0.760 -2.985
H 1.215 -1.271 -1.502
H 1.264 1.649 0.682
F 3.355 0.273 2.438
H -3.112 1.081 -1.060
H -1.227 1.668 0.425
H -0.666 -1.851 -3.000
C 0.270 -0.754 -1.406
Cl 1.294 -1.878 1.693
C 1.247 0.573 0.502